## Tautomers (computed, gas phase, 298.15 K, machine-learned potential, ±2 kJ/mol)

tautomer A: tautomer B; ΔH (A to B) (kJ/mol); ΔG (A to B) (kJ/mol)
- COC(=O)c1cscc1C(N)=O: COC(=O)c1cscc1C(=N)O; 56; 57
- COC(=O)c1cscc1NC(C)=O: C=C(O)Nc1cscc1C(=O)OC; 111; 113
- COC(=O)c1cscc1NC(C)=O: COC(=O)c1cscc1N=C(C)O; 67; 68
- COC(=O)c1cscc1O: COC(=O)C1=CSCC1=O; 35; 31
- COC(=O)c1cscc1S: COC(=O)C1=CSCC1=S; 59; 58
- COc1cscc1NC(C)=O: C=C(O)Nc1cscc1OC; 107; 109
- COc1cscc1NC(C)=O: COc1cscc1N=C(C)O; 53; 55
- COc1cscc1OC(C)=O: C=C(O)Oc1cscc1OC; 107; 111
- COc1cscc1S: COC1=CSCC1=S; 45; 47
- CS(=O)(=O)c1cscc1O: CS(=O)(=O)C1=CSCC1=O; 21; 18
- CS(=O)(=O)c1cscc1S: CS(=O)(=O)C1=CSCC1=S; 52; 50
- CSc1cscc1C(C)=O: C=C(O)c1cscc1SC; 41; 43
- CSc1cscc1C(N)=O: CSc1cscc1C(=N)O; 50; 50
- CSc1cscc1NC(C)=O: CSc1cscc1N=C(C)O; 54; 56
- CSc1cscc1NC(C)=O: C=C(O)Nc1cscc1SC; 106; 108